Calculated geometry (isolated molecules, Å, at the energy minimum)

N[C@@H]1CCCC[C@@H]1C(=O)O, C7H13NO2

23
C7H13NO2
N 2.0284 0.1903 1.2089
C 1.0283 0.3772 0.1461
C -0.0964 1.2785 0.6329
C -1.1168 1.5019 -0.4799
C -1.6553 0.1768 -1.0100
C -0.5253 -0.7485 -1.4526
C 0.4754 -0.9768 -0.3199
C -0.1613 -1.8316 0.7857
O -1.0847 -2.5714 0.5688
O 0.3900 -1.7488 1.9987
H 2.2514 1.0752 1.6453
H 2.8897 -0.1827 0.8292
H 1.4776 0.8517 -0.7342
H -0.5789 0.8173 1.4993
H 0.3198 2.2330 0.9652
H -1.9327 2.1252 -0.1137
H -0.6383 2.0526 -1.2952
H -2.3335 0.3561 -1.8449
H -2.2347 -0.3230 -0.2315
H -0.9243 -1.7071 -1.7750
H 0.0043 -0.3022 -2.2988
H 1.3126 -1.5769 -0.6946
H 1.1047 -1.0668 1.9701

Rotational constants (GHz): 1.653, 1.403, 0.958

N[C@@H]1CCCC[C@H]1C(=O)O, C7H13NO2

23
C7H13NO2
N 1.0939 -0.9989 -1.7685
C 0.5942 -0.6434 -0.4289
C -0.6342 -1.4617 -0.0413
C -1.2080 -1.0562 1.3089
C -1.5513 0.4267 1.3027
C -0.3220 1.2592 0.9690
C 0.3014 0.8631 -0.3683
C 1.5250 1.7467 -0.6429
O 1.7109 2.7814 -0.0582
O 2.3660 1.3238 -1.5895
H 1.4878 -1.9308 -1.7630
H 0.3216 -1.0126 -2.4256
H 1.4030 -0.8595 0.2757
H -0.3704 -2.5216 -0.0541
H -1.3974 -1.3136 -0.8139
H -0.4711 -1.2536 2.0929
H -2.0859 -1.6606 1.5380
H -2.3351 0.6118 0.5617
H -1.9517 0.7316 2.2698
H 0.4293 1.1304 1.7529
H -0.5554 2.3209 0.9463
H -0.4164 1.0836 -1.1707
H 2.0658 0.4332 -1.8931

Rotational constants (GHz): 2.015, 1.109, 0.756

C1C[C@@H]2NSC[C@@H]2O1, C5H9NOS

17
C5H9NOS
C 1.3839 -1.1177 -0.6817
C 1.3542 -0.3975 0.6524
C 0.3486 0.7278 0.4068
N -0.5281 0.9571 1.5610
S -1.8390 -0.1378 1.4239
C -1.9341 0.0751 -0.3753
C -0.4812 0.2021 -0.8078
O 0.0345 -1.0788 -1.1292
H 2.0348 -0.6062 -1.4004
H 1.6806 -2.1611 -0.6183
H 0.9496 -1.0566 1.4190
H 2.3246 -0.0269 0.9741
H 0.8489 1.6662 0.1703
H -0.8925 1.9022 1.5337
H -2.4019 -0.7896 -0.8395
H -2.4977 0.9767 -0.6151
H -0.3854 0.8648 -1.6740

Rotational constants (GHz): 3.212, 1.637, 1.346

C[C@@H](C1CCCCCC1)[C@@H]1CCCCNC1, C15H29N

45
C15H29N
C -0.2152 1.4906 -1.5413
C -0.4666 0.9305 -0.1407
C -1.2345 -0.4086 -0.2476
C -1.1749 -1.2366 1.0398
C -2.1585 -2.4079 1.1285
C -2.3853 -3.1889 -0.1683
C -3.4984 -2.5971 -1.0316
C -3.2046 -1.2383 -1.6595
C -2.6858 -0.1689 -0.6988
C 0.8376 0.8491 0.6777
C 1.3574 2.2462 1.0197
C 2.7034 2.2681 1.7487
C 3.8991 2.2927 0.8005
C 4.0871 1.0261 -0.0176
N 2.8946 0.6587 -0.7758
C 1.9014 -0.0539 0.0273
H 0.4881 0.8585 -2.0839
H 0.2075 2.4923 -1.5109
H -1.1348 1.5395 -2.1225
H -1.1243 1.6257 0.3982
H -0.7492 -0.9910 -1.0404
H -0.1613 -1.6259 1.1602
H -1.3515 -0.5771 1.8953
H -1.7959 -3.0854 1.9037
H -3.1294 -2.0494 1.4792
H -2.6687 -4.2121 0.0855
H -1.4548 -3.2627 -0.7392
H -4.3918 -2.5105 -0.4053
H -3.7507 -3.2997 -1.8290
H -2.4653 -1.3610 -2.4572
H -4.1180 -0.8817 -2.1413
H -2.7566 0.7975 -1.1981
H -3.3360 -0.0998 0.1790
H 0.5890 0.3866 1.6352
H 0.5983 2.7285 1.6407
H 1.4504 2.8472 0.1146
H 2.7516 3.1608 2.3748
H 2.7783 1.4134 2.4293
H 3.7799 3.1369 0.1173
H 4.8154 2.4658 1.3704
H 4.9023 1.1817 -0.7253
H 4.3903 0.2085 0.6554
H 3.1744 0.0670 -1.5441
H 2.4033 -0.6349 0.8141
H 1.4029 -0.7805 -0.6166

Rotational constants (GHz): 1.160, 0.243, 0.235

C[C@@H](C1CCCCCC1)[C@H]1CCCCNC1, C15H29N

45
C15H29N
C -1.9274 -1.0956 -0.8878
C -0.7068 -0.5700 -0.1307
C 0.5144 -1.4812 -0.3494
C 0.2310 -2.9698 -0.1036
C -0.2015 -3.3688 1.3037
C 0.7868 -3.0303 2.4205
C 0.7987 -1.5512 2.8011
C 1.6036 -0.6181 1.8827
C 1.7693 -1.0363 0.4185
C -0.4089 0.9011 -0.4900
C -0.3504 1.1708 -1.9964
C 0.6208 2.2964 -2.3555
C 0.1730 3.7003 -1.9639
C -0.2646 3.8737 -0.5108
N -1.5111 3.1972 -0.1753
C -1.4019 1.8114 0.2540
H -2.7473 -0.3781 -0.8751
H -1.6825 -1.3002 -1.9316
H -2.2988 -2.0200 -0.4488
H -0.9498 -0.5815 0.9370
H 0.7682 -1.4123 -1.4143
H 1.1447 -3.5188 -0.3499
H -0.5250 -3.3161 -0.8110
H -1.1647 -2.9081 1.5443
H -0.3748 -4.4473 1.3021
H 1.7917 -3.3645 2.1453
H 0.5062 -3.6054 3.3052
H -0.2401 -1.2158 2.8521
H 1.1913 -1.4455 3.8140
H 1.1571 0.3782 1.9287
H 2.6109 -0.5081 2.2908
H 2.2407 -0.2015 -0.1056
H 2.4912 -1.8551 0.3635
H 0.5837 1.1327 -0.0962
H -1.3488 1.3930 -2.3871
H -0.0181 0.2668 -2.5109
H 0.8089 2.2824 -3.4313
H 1.5796 2.0790 -1.8738
H -0.6688 3.9994 -2.5976
H 0.9809 4.4047 -2.1788
H 0.5114 3.5185 0.1717
H -0.3868 4.9406 -0.3119
H -2.1500 3.2695 -0.9543
H -2.4053 1.3873 0.1917
H -1.1309 1.7964 1.3148

Rotational constants (GHz): 0.975, 0.293, 0.279